Computed positions (Å), displacements from the relaxed shape (Å), forces (eV/Å, ±0.009) and work on the way back, half of force times distance (eV), a distorted molecule. Atoms in the order of the SMILES, hydrogens last

CS(=O)(=O)c1cc(CCO)n[nH]1

atom x y z dx dy dz Fx Fy Fz work
C1 -2.325 2.410 -1.088 -0.063 -0.168 0.178 2.436 4.216 -4.861 0.864
S2 -0.976 1.485 -2.168 0.074 -0.191 0.008 -2.226 8.780 -4.302 0.938
O3 -1.665 0.943 -3.282 0.064 0.078 -0.147 -0.734 -2.413 0.238 0.135
O4 -0.055 2.563 -2.701 -0.039 -0.026 -0.134 -0.984 -2.689 2.940 0.143
C5 -0.279 0.498 -1.068 0.045 -0.136 -0.090 1.366 4.286 -2.796 0.135
C6 -0.690 -0.561 -0.581 0.043 -0.023 -0.201 -5.816 -11.223 7.479 0.748
C7 0.292 -0.953 0.561 -0.026 -0.086 0.060 1.124 8.544 -7.300 0.601
C8 0.358 -1.969 1.393 -0.065 0.074 -0.027 5.529 -9.555 -1.415 0.514
C9 1.773 -2.488 1.952 -0.080 -0.139 0.110 -0.228 16.537 -10.140 1.698
O10 2.521 -1.271 2.616 0.116 0.068 -0.044 -1.512 0.348 -1.461 0.044
N11 1.293 -0.036 0.475 -0.001 -0.081 0.039 -3.549 0.601 -0.672 0.036
N12 0.747 0.914 -0.421 -0.133 -0.035 0.036 9.749 3.252 2.846 0.654
H13 -1.730 3.114 -0.454 0.039 -0.021 0.021 -1.114 -1.187 0.246 0.007
H14 -2.943 3.229 -1.928 -0.216 -0.026 0.051 2.426 -2.278 1.932 0.183
H15 -3.147 1.830 -0.945 -0.154 -0.051 -0.077 -1.715 -2.029 1.820 -0.114
H16 -1.834 -1.061 -0.432 -0.195 0.022 0.140 3.435 1.485 -1.414 0.418
H17 0.005 -2.821 0.759 0.006 0.094 -0.160 -0.010 -0.007 0.770 0.062
H18 -0.216 -1.934 2.119 -0.041 -0.072 -0.196 -5.722 0.586 6.836 0.574
H19 2.010 -3.269 2.289 0.145 -0.006 -0.144 2.190 -11.045 6.253 0.258
H20 2.387 -2.531 0.894 -0.084 -0.017 -0.061 -1.270 -0.129 2.121 0.010
H21 2.396 -0.366 2.037 -0.046 0.178 -0.081 0.059 -3.874 1.534 0.408
H22 1.579 1.673 -0.567 0.111 -0.040 0.175 -3.433 -2.209 -0.654 0.204

Sum of the work: 8.518 eV. Energy above the relaxed shape: 8.752 eV